## Electron affinities of radicals (calculated, gas phase, 298.15 K, from a machine-learned potential, ±2 kJ/mol)

radical	anion	electron affinity (kJ/mol)
CC(C)N1CCC[CH]C1=O	CC(C)N1CCC[CH-]C1=O	129.1
CC(C)N1CCC(c2ccccc2)[CH]C1=O	CC(C)N1CCC(c2ccccc2)[CH-]C1=O	155.0
CC(C)N1CCC(S)[CH]C1=O	CC(C)N1CCC(S)[CH-]C1=O	171.5
CC1[CH]C(=O)N(Br)CC1	CC1[CH-]C(=O)N(Br)CC1	181.0
CC(C)N1CC[C](S(C)(=O)=O)CC1=O	CC(C)N1CC[C-](S(C)(=O)=O)CC1=O	203.0
CC(C)N1CCC(S(C)(=O)=O)[CH]C1=O	CC(C)N1CCC(S(C)(=O)=O)[CH-]C1=O	215.4
CC1[CH]C(=O)N(C#N)CC1	CC1[CH-]C(=O)N(C#N)CC1	220.9
CC(C)N1CCC([S])CC1=O	CC(C)N1CCC([S-])CC1=O	238.6
[CH2]S(=O)(=O)C1CCN(C(C)C)C(=O)C1	[CH2-]S(=O)(=O)C1CCN(C(C)C)C(=O)C1	247.9
CC1CCN(C([O])=O)C(=O)C1	CC1CCN(C(=O)[O-])C(=O)C1	338.5